Conformers, calculated (isolated molecules, atoms numbered as in the SMILES, hydrogens last, from a machine-learned potential, ±0.4 kJ/mol)

Cc1ccc(CC(=N)OCc2cccs2)cc1:

conformer	shape	ΔE (kJ/mol)
1	C4-C5-C6-C7 -89°; C5-C6-C7-N8 -1°; C6-C7-O9-C10 176°; C7-O9-C10-C11 -83°; O9-C10-C11-C12 97°	0.0
2	C4-C5-C6-C7 -88°; C5-C6-C7-N8 -1°; C6-C7-O9-C10 178°; C7-O9-C10-C11 -179°; O9-C10-C11-C12 -116°	1.4
3	C4-C5-C6-C7 124°; C5-C6-C7-N8 111°; C6-C7-O9-C10 160°; C7-O9-C10-C11 -76°; O9-C10-C11-C12 102°	3.0
4	C4-C5-C6-C7 68°; C5-C6-C7-N8 90°; C6-C7-O9-C10 164°; C7-O9-C10-C11 -82°; O9-C10-C11-C12 93°	3.9

C=C[C@@H](C#N)C[C@H](C=C)C(=O)O:

conformer	shape	ΔE (kJ/mol)
1	C1-C2-C3-C4 -4°; C2-C3-C6-C7 178°; C3-C6-C7-C8 -61°; C6-C7-C8-C9 108°; C6-C7-C10-O11 88°	0.0
2	C1-C2-C3-C4 124°; C2-C3-C6-C7 -178°; C3-C6-C7-C8 -61°; C6-C7-C8-C9 109°; C6-C7-C10-O11 92°	2.7
3	C1-C2-C3-C4 -4°; C2-C3-C6-C7 -61°; C3-C6-C7-C8 -160°; C6-C7-C8-C9 -13°; C6-C7-C10-O11 27°	3.9
4	C1-C2-C3-C4 -127°; C2-C3-C6-C7 -180°; C3-C6-C7-C8 -60°; C6-C7-C8-C9 110°; C6-C7-C10-O11 90°	5.5
5	C1-C2-C3-C4 123°; C2-C3-C6-C7 179°; C3-C6-C7-C8 -67°; C6-C7-C8-C9 -18°; C6-C7-C10-O11 10°	6.5

C=C[C@@H]1CC(=O)N(CN)C1:

conformer	shape	ΔE (kJ/mol)
1	C1-C2-C3-C4 -125°; C5-N7-C8-N9 -76°; N7-C8-N9-H19 -59°	0.0
2	C1-C2-C3-C4 -125°; C5-N7-C8-N9 -82°; N7-C8-N9-H19 -163°	1.7
3	C1-C2-C3-C4 -123°; C5-N7-C8-N9 104°; N7-C8-N9-H19 59°	2.4
4	C1-C2-C3-C4 -124°; C5-N7-C8-N9 81°; N7-C8-N9-H19 -61°	2.6
5	C1-C2-C3-C4 125°; C5-N7-C8-N9 -79°; N7-C8-N9-H19 -59°	4.2

C#C[C@@H]1C[C@@H](C2CC2)OC1=O:

conformer	shape	ΔE (kJ/mol)
1	C4-C5-C6-C7 -159°	0.0
2	C4-C5-C6-C7 150°	1.6
3	C4-C5-C6-C7 85°	2.3
4	C4-C5-C6-C7 -163°	2.9
5	C4-C5-C6-C7 42°	5.1

C#C[C@@H]1C[C@H](C2CC2)OC1=O:

conformer	shape	ΔE (kJ/mol)
1	C4-C5-C6-C7 90°	0.0
2	C4-C5-C6-C7 -80°	1.1
3	C4-C5-C6-C7 162°	2.3
4	C4-C5-C6-C7 27°	4.3

O=CCNCS:

conformer	shape	ΔE (kJ/mol)
1	O1-C2-C3-N4 12°; C2-C3-N4-C5 -161°; C3-N4-C5-S6 63°; N4-C5-S6-H13 -85°	0.0
2	O1-C2-C3-N4 -5°; C2-C3-N4-C5 -73°; C3-N4-C5-S6 -73°; N4-C5-S6-H13 -59°	3.0
3	O1-C2-C3-N4 -138°; C2-C3-N4-C5 72°; C3-N4-C5-S6 63°; N4-C5-S6-H13 -80°	3.4
4	O1-C2-C3-N4 11°; C2-C3-N4-C5 -156°; C3-N4-C5-S6 -70°; N4-C5-S6-H13 -59°	5.0
5	O1-C2-C3-N4 -6°; C2-C3-N4-C5 -72°; C3-N4-C5-S6 176°; N4-C5-S6-H13 60°	5.5